Conformers (calculated, isolated molecules, atoms numbered as in the SMILES, hydrogens last, from a machine-learned potential, ±0.4 kJ/mol)

COC[C@H](O)[Si](C)(C)C:

conformer,shape,relative energy (kJ/mol)
1,C1-O2-C3-C4 174°; O2-C3-C4-O5 -59°; C3-C4-O5-H16 47°; C3-C4-Si6-C7 60°; hydrogen bond O5-H···O2 2.27 Å,0.0
2,C1-O2-C3-C4 -175°; O2-C3-C4-O5 68°; C3-C4-O5-H16 -56°; C3-C4-Si6-C7 81°,2.6
3,C1-O2-C3-C4 -78°; O2-C3-C4-O5 -53°; C3-C4-O5-H16 39°; C3-C4-Si6-C7 175°; hydrogen bond O5-H···O2 2.24 Å,4.3

COCC[C@H](O)B(O)O:

conformer,shape,relative energy (kJ/mol)
1,C1-O2-C3-C4 -178°; O2-C3-C4-C5 60°; C3-C4-C5-O6 -70°; C4-C5-O6-H18 43°; C4-C5-B7-O8 -57°; hydrogen bond O6-H···O2 1.95 Å; hydrogen bond O9-H···O6 2.08 Å,0.0
2,C1-O2-C3-C4 179°; O2-C3-C4-C5 180°; C3-C4-C5-O6 64°; C4-C5-O6-H18 61°; C4-C5-B7-O8 -57°; hydrogen bond O9-H···O6 2.11 Å,26.2
3,C1-O2-C3-C4 -161°; O2-C3-C4-C5 62°; C3-C4-C5-O6 61°; C4-C5-O6-H18 63°; C4-C5-B7-O8 120°,39.1
4,C1-O2-C3-C4 170°; O2-C3-C4-C5 -64°; C3-C4-C5-O6 -178°; C4-C5-O6-H18 60°; C4-C5-B7-O8 65°,45.5
5,C1-O2-C3-C4 180°; O2-C3-C4-C5 -177°; C3-C4-C5-O6 63°; C4-C5-O6-H18 59°; C4-C5-B7-O8 -59°,47.7